# Electron affinities of radicals (computed, isolated molecules, 298.15 K, ±0.6 kcal/mol)

{"radical": "NC(=O)[CH]S(=O)(=O)NCC(F)(F)F", "anion": "NC(=O)[CH-]S(=O)(=O)NCC(F)(F)F", "electron_affinity_kcal_per_mol": 75.9}
{"radical": "NC(=O)CS(=O)(=O)[N]CC(F)(F)F", "anion": "NC(=O)CS(=O)(=O)[N-]CC(F)(F)F", "electron_affinity_kcal_per_mol": 90.3}
{"radical": "[NH]C(=O)CS(=O)(=O)NCC(F)(F)F", "anion": "[NH-]C(=O)CS(=O)(=O)NCC(F)(F)F", "electron_affinity_kcal_per_mol": 93.3}